**Calculated tautomeric equilibria (isolated molecules, 298.15 K, ±0.4 to 0.9 kcal/mol)**

tautomer A: tautomer B; ΔH (A to B) (kcal/mol); ΔG (A to B) (kcal/mol); B at equilibrium (%)
CC(=O)CC(=O)[N+](=O)[O-]: CC(=O)C=C(O)[N+](=O)[O-]; 10.9; 11.4; <1
C=C(O)C=C(O)[N+](=O)[O-]: CC(=O)C=C(O)[N+](=O)[O-]; -3.2; -4.0; >99
C=C(O)CC(=O)[N+](=O)[O-]: CC(=O)C=C(O)[N+](=O)[O-]; -1.2; -1.5; 92
CC(O)=CC(=O)[N+](=O)[O-]: CC(=O)C=C(O)[N+](=O)[O-]; 14.4; 14.0; <1
CC(O)(c1[nH]ncc(=N)c1S(=O)(=O)c1ncsn1)C(F)F: CC(O)(c1nncc(N)c1S(=O)(=O)c1ncsn1)C(F)F; -11.0; -11.2; >99
NNC#Cc1ccn[nH]1: NNC#Cc1cc[nH]n1; 1.4; 1.4; 8